# Conformers (calculated, gas phase, atoms numbered as in the SMILES, hydrogens last, machine-learned potential, ±0.4 kJ/mol)

## N/C=C\[C@@H]1C[C@@H]1CO

conformer	shape	ΔE (kJ/mol)
1	H9-N1-C2-C3 -158°; C2-C3-C4-C5 162°; C5-C6-C7-O8 -145°; C6-C7-O8-H19 69°	0.00
2	H9-N1-C2-C3 -33°; C2-C3-C4-C5 149°; C5-C6-C7-O8 -160°; C6-C7-O8-H19 180°; hydrogen bond N1-H···O8 2.30 Å	3.44
3	H9-N1-C2-C3 -19°; C2-C3-C4-C5 147°; C5-C6-C7-O8 -24°; C6-C7-O8-H19 -63°	6.25
4	H9-N1-C2-C3 19°; C2-C3-C4-C5 -62°; C5-C6-C7-O8 -156°; C6-C7-O8-H19 51°	6.56
5	H9-N1-C2-C3 153°; C2-C3-C4-C5 -54°; C5-C6-C7-O8 -21°; C6-C7-O8-H19 -57°	6.86

## N/C=C\[C@@H]1C[C@H]1CO

conformer	shape	ΔE (kJ/mol)
1	H9-N1-C2-C3 -18°; C2-C3-C4-C5 138°; C5-C6-C7-O8 149°; C6-C7-O8-H19 180°; hydrogen bond N1-H···O8 2.21 Å	0.00
2	H9-N1-C2-C3 -157°; C2-C3-C4-C5 129°; C5-C6-C7-O8 146°; C6-C7-O8-H19 -73°	2.31
3	H9-N1-C2-C3 18°; C2-C3-C4-C5 117°; C5-C6-C7-O8 143°; C6-C7-O8-H19 -75°	5.25
4	H9-N1-C2-C3 -19°; C2-C3-C4-C5 132°; C5-C6-C7-O8 -82°; C6-C7-O8-H19 50°	8.52
5	H9-N1-C2-C3 -21°; C2-C3-C4-C5 -54°; C5-C6-C7-O8 -82°; C6-C7-O8-H19 48°	9.16

## O=C(/C=C/[C@@H](O)c1ccccc1)[N+](=O)[O-]

conformer	shape	ΔE (kJ/mol)
1	O1-C2-C3-C4 -3°; C3-C4-C5-O6 -6°; C4-C5-O6-H19 171°; C4-C5-C7-C8 107°; O1-C2-N13-O14 -5°	0.00
2	O1-C2-C3-C4 -3°; C3-C4-C5-O6 -5°; C4-C5-O6-H19 170°; C4-C5-C7-C8 -70°; O1-C2-N13-O14 8°	0.08
3	O1-C2-C3-C4 180°; C3-C4-C5-O6 -4°; C4-C5-O6-H19 170°; C4-C5-C7-C8 117°; O1-C2-N13-O14 -88°	1.59
4	O1-C2-C3-C4 -179°; C3-C4-C5-O6 -2°; C4-C5-O6-H19 171°; C4-C5-C7-C8 110°; O1-C2-N13-O14 94°	1.62

## O=C(/C=C\[C@@H](O)c1ccccc1)[N+](=O)[O-]

conformer	shape	ΔE (kJ/mol)
1	O1-C2-C3-C4 6°; C3-C4-C5-O6 148°; C4-C5-O6-H19 175°; C4-C5-C7-C8 106°; O1-C2-N13-O14 167°	0.00
2	O1-C2-C3-C4 7°; C3-C4-C5-O6 147°; C4-C5-O6-H19 174°; C4-C5-C7-C8 -73°; O1-C2-N13-O14 2°	0.03
3	O1-C2-C3-C4 9°; C3-C4-C5-O6 140°; C4-C5-O6-H19 -70°; C4-C5-C7-C8 93°; O1-C2-N13-O14 -177°	4.15
4	O1-C2-C3-C4 108°; C3-C4-C5-O6 -2°; C4-C5-O6-H19 158°; C4-C5-C7-C8 123°; O1-C2-N13-O14 -23°	6.36